**Proton affinities of c1cnc(OCc2ccnnn2)nc1, computed (isolated molecules, 298.15 K, from a machine-learned potential, ±0.6 kcal/mol)**

ion formed	atom	proton affinity (kcal/mol)
c1cnc(OCc2ccnnn2)[nH+]c1	N	219.7
c1cnc(OCc2ccnn[nH+]2)nc1	N	218.3
c1cnc(OCc2ccn[nH+]n2)nc1	N	216.2
c1cnc(OCc2cc[nH+]nn2)nc1	N	213.7